Snake of single atoms of O and Si, Si6O6, computed:

Start (Å):
O (0.01, 0.02, -0.05); Si (1.08, 1.64, 0.01); O (2.55, 2.45, 0.02); Si (3.92, 1.32, -0.03); O (4.94, -0.22, -0.01); Si (6.01, -1.83, -0.03); O (7.67, -2.45, 0.03); Si (8.88, -1.10, 0.01); O (9.89, 0.57, -0.12); Si (10.99, 2.05, 0.05); O (12.53, 2.23, 0.04); Si (13.72, 0.92, -0.10)

Relaxed: Si6O6
Energy released: 334 kcal/mol, ±2%

Relaxed positions (Å):
O 4.60 -0.60 -0.04
Si 3.85 0.85 0.22
O 4.56 1.82 -0.92
Si 5.75 1.75 -2.07
O 6.12 0.13 -2.09
Si 5.78 -1.09 -1.06
O 7.13 -1.40 -0.17
Si 8.18 -0.45 0.61
O 7.61 1.11 0.56
Si 8.54 2.32 1.28
O 9.82 1.41 1.80
Si 10.24 -0.24 1.72

Heated to 2200 K, 1.5 ps at each temperature: 2 Si3O3

---

Start (Å):
O (0.04, 0.14, 0.01); Si (0.90, 1.56, 0.03); Si (2.30, 2.38, 0.03); Si (3.48, 1.22, 0.06); O (4.62, -0.25, -0.09); O (5.46, -1.74, -0.02); Si (6.97, -2.32, 0.03); O (8.15, -1.06, -0.06); O (9.07, 0.47, -0.03); Si (10.13, 1.94, -0.08); O (11.58, 2.19, -0.16); Si (12.70, 0.81, -0.05)

Relaxed: Si6O6
Energy released: 2826 kJ/mol, ±2%